Isomers (calculated, gas phase, 298.15 K)

**C14H20N4O3S (±0.9 kcal/mol)**

isomer	relative enthalpy (kcal/mol)
COC(=O)[C@]1(NC(=O)Nc2cc[nH]n2)CC[C@H]2CCS[C@@H]2C1	0.0
N#C[C@]1(C=O)CCCS[C@H]1C(=O)N[C@@H]1N[C@@H]2NCCC[C@@H]2O1	27.8
COC(=O)Cn1cnc([C@H](O[C@H]2CCS[C@@H]2C#N)C(C)C)n1	33.8
NN(C=O)c1ccccc1NS(=O)(=O)[C@H]1C[C@@H]2CNCC[C@@H]21	57.6
O=S(=O)(c1cc(/N=N/[C@H]2CCCO2)ccn1)C1CCNCC1	74.3
CN[C@H]1CS[C@H]2CN(C(=O)Cc3cnoc3)CC[C@@]12/C=N/O	87.6

**C7H10O4 (±0.2 kcal/mol)**

isomer	relative enthalpy (kcal/mol)
O=C(O)/C=C/C(=O)CCCO	0.0
O=C(O)/C=C\C(=O)CCCO	2.5

**C10H18O2 (±0.5 kcal/mol)**

isomer	relative enthalpy (kcal/mol)
OC[C@]12CCCC[C@@H]1CCCO2	0.0
C=CCCC(=O)O[C@H](C)CCC	1.2
COC[C@@H]1CC[C@@H](C(C)=O)CC1	4.9
CC(=O)OCCCCCC1CC1	11.0
C=C[C@H](CCO)C[C@@H](C=C)OC	42.5

**C13H20N6O3S (±1 kcal/mol)**

isomer	relative enthalpy (kcal/mol)
C[C@H](/C=N/[C@@H]1COC[C@H]1S(=O)(=O)CC#N)n1cnc(N(C)C)n1	0.0
CO[C@H]1CCCCN(C[C@H](Cc2nnon2)Oc2cnsn2)C1	38.2